Heats of reaction, calculated (gas phase, 298.15 K, machine-learned potential, ±1 kcal/mol):

| reaction | type | ΔH (kcal/mol) | ΔG (kcal/mol) | log10 K |
| --- | --- | --- | --- | --- |
| CS(=O)(=O)CCc1nc(Br)no1 + C → CCc1nc(Br)no1 + CS(C)(=O)=O | exchange of groups with methane | 1.9 | -0.1 | 0.0 |
| CS(=O)(=O)CN(B(O)O)c1cccc(CCCc2nc[nH]n2)c1 + ClCl → CS(=O)(=O)CN(B(O)O)c1cc(CCCc2nc[nH]n2)ccc1Cl + Cl | chlorination of the aromatic ring | -24.2 | -24.9 | 18.2 |
| CS(=O)(=O)CN(c1ccc(C=O)cc1)c1nccs1 + NO → CS(=O)(=O)CN(c1ccc(C=NO)cc1)c1nccs1 + O | oxime formation | -13.1 | -11.8 | 8.6 |